**Conformers of NC(=O)COCOCOc1ccccc1, calculated (gas phase, atoms numbered as in the SMILES, hydrogens last, ±0.1 kcal/mol)**

conformer: shape, relative energy (kcal/mol)
1: H16-N1-C2-O3 10°; N1-C2-C4-O5 9°; C2-C4-O5-C6 150°; C4-O5-C6-O7 -63°; O5-C6-O7-C8 -54°, 0.00
2: H16-N1-C2-O3 177°; N1-C2-C4-O5 0°; C2-C4-O5-C6 -179°; C4-O5-C6-O7 66°; O5-C6-O7-C8 64°, 0.43
3: H16-N1-C2-O3 -168°; N1-C2-C4-O5 -15°; C2-C4-O5-C6 -98°; C4-O5-C6-O7 65°; O5-C6-O7-C8 -166°, 0.53
4: H16-N1-C2-O3 179°; N1-C2-C4-O5 -5°; C2-C4-O5-C6 176°; C4-O5-C6-O7 174°; O5-C6-O7-C8 -73°, 0.63
5: H16-N1-C2-O3 170°; N1-C2-C4-O5 -10°; C2-C4-O5-C6 -89°; C4-O5-C6-O7 -71°; O5-C6-O7-C8 -69°, 1.03